Vibrations of C1CC(/N=N/[C@H]2CC[C@H]3CC[C@H]32)CCS1, C12H20N2S (calculated, gas phase, harmonic)

Vibrational wavenumbers, cm⁻¹: 14, 49, 59, 73, 81, 129, 197, 221, 234, 255, 312, 356, 366, 388, 424, 455, 491, 545, 578, 605, 668, 680, 716, 742, 757, 804, 830, 834, 865, 880, 914, 924, 944, 955, 968, 972, 997, 1009, 1028, 1037, 1055, 1075, 1088, 1098, 1100, 1118, 1143, 1169, 1183, 1200, 1217, 1225, 1240, 1243, 1261, 1272, 1273, 1280, 1302, 1304, 1317, 1321, 1336, 1340, 1342, 1347, 1355, 1373, 1398, 1398, 1470, 1477, 1480, 1482, 1493, 1494, 1499, 1513, 1603, 3014, 3032, 3033, 3033, 3039, 3041, 3042, 3050, 3055, 3076, 3088, 3088, 3091, 3092, 3101, 3109, 3110, 3110, 3113, 3136
Zero-point energy: 8.412 eV
Entropy at 298.15 K (vibrations below 60 cm^-1 counted as 60): 502.3 J/(mol K)
Rotational constants (GHz): 1.682, 0.197, 0.187